# Calculated enthalpies of isomers (gas phase, 298.15 K, from a machine-learned potential, ±0.3 kcal/mol)

## C7H10S

| isomer | enthalpy above the lowest of these (kcal/mol) |
| --- | --- |
| SC=C=CCC1CC1 | 22.1 |
| CSC=C=CC1CC1 | 21.2 |
| C=CCCC=C=CS | 16.0 |
| C=CCC=C=CSC | 16.0 |
| C#CCCC(=S)CC | 12.5 |
| C=C(C)C=C=CCS | 8.5 |
| C=CCC(=S)C1CC1 | 5.2 |
| C=CCCC(=S)C=C | 0.0 |

## C8H9NS

| isomer | enthalpy above the lowest of these (kcal/mol) |
| --- | --- |
| CS/C=C\c1ccncc1 | 0.3 |
| CS/C=C/c1ccncc1 | 0.0 |

## C16H27N3O4S

| isomer | enthalpy above the lowest of these (kcal/mol) |
| --- | --- |
| C[C@H]1C[C@H](S[C@@H]2C[C@H](/C=N\O)[C@H](C)C2)[C@@H](C#N)C[C@](O)(NO)[C@@H]1O | 6.9 |
| C[C@H]1C[C@@H](S[C@H]2C[C@H](C)[C@@H](O)[C@](O)(NO)C[C@@H]2C#N)C[C@H]1/C=N\O | 6.7 |
| C[C@H]1C[C@@H](S[C@H]2C[C@@H](C)[C@H](/C=N/O)C2)[C@H](C#N)C[C@](O)(NO)[C@H]1O | 5.8 |
| C[C@H]1C[C@H](S[C@@H]2C[C@H](C)[C@@H](O)[C@@](O)(NO)C[C@H]2C#N)C[C@@H]1/C=N/O | 0.0 |